## Conformers of C#CC/C=C/C=N\C(F)(F)F, calculated (isolated molecules, atoms numbered as in the SMILES, hydrogens last, machine-learned potential, ±0.004 eV)

conformer: shape | relative energy (eV)
- 1: C2-C3-C4-C5 0°; C4-C5-C6-N7 180°; C6-N7-C8-F9 61° | 0.000
- 2: C2-C3-C4-C5 125°; C4-C5-C6-N7 -179°; C6-N7-C8-F9 61° | 0.036
- 3: C2-C3-C4-C5 0°; C4-C5-C6-N7 43°; C6-N7-C8-F9 161° | 0.226
- 4: C2-C3-C4-C5 123°; C4-C5-C6-N7 -42°; C6-N7-C8-F9 -41° | 0.277
- 5: C2-C3-C4-C5 124°; C4-C5-C6-N7 41°; C6-N7-C8-F9 161° | 0.287